# Enthalpies of isomers (computed, isolated molecules, 298.15 K, ±0.3 kcal/mol)

## C17H17N

isomer: enthalpy above the lowest of these (kcal/mol)
Nc1ccc(/C=C/[C@@H]2C[C@H]2c2ccccc2)cc1: 0.0
Nc1ccc(/C=C/[C@@H]2C[C@@H]2c2ccccc2)cc1: 0.6
Nc1ccc(/C=C\[C@@H]2C[C@H]2c2ccccc2)cc1: 0.6
Nc1ccc(/C=C\[C@@H]2C[C@@H]2c2ccccc2)cc1: 2.0

## C15H19N5O3

COc1cc(C(=O)N(C)[C@@H]2CC[C@H]2O)cc2cc(NN)nnc12: 0.0
COc1cc(C(=O)N(C)[C@@H]2CC[C@@H]2O)cc2cc(NN)nnc12: 1.4

## C11H11F3

FC(F)(F)[C@@H]1C[C@@H]1Cc1ccccc1: 2.4
FC(F)(F)[C@@H]1C[C@H]1Cc1ccccc1: 0.0